# Geometry and vibrations, computed (gas phase, Å, at the energy minimum)

## C#CC/C=C(\C)N, C6H9N

16
C#CC/C=C(\C)N C6H9N
C -0.3840 0.7148 0.0683
C 0.2490 0.7968 -1.2920
H 0.4349 1.8416 -1.5512
H 1.7364 -0.9606 0.1485
H -1.4509 0.5310 2.3577
H -0.5498 -0.7560 2.8844
H 2.0369 -0.4446 1.8138
N -0.5320 0.1175 2.3815
H -1.9416 -0.6924 -3.9219
C 1.2909 -0.8508 1.1309
C -0.5984 0.2110 -2.3354
C 0.0749 0.0213 1.1183
H 1.2185 0.3025 -1.3064
H 1.0284 -1.8479 1.4898
H -1.2988 1.2843 0.1921
C -1.3143 -0.2686 -3.1783

Harmonic vibrations (cm^-1): 29, 92, 130, 261, 283, 321, 337, 409, 474, 492, 562, 640, 647, 697, 798, 857, 935, 949, 1021, 1062, 1081, 1189, 1218, 1293, 1332, 1400, 1443, 1475, 1490, 1502, 1657, 1744, 2173, 3038, 3039, 3098, 3102, 3147, 3164, 3466, 3542, 3644
Zero-point energy: 84.7 kcal/mol
Entropy at 298.15 K (vibrations below 60 cm^-1 counted as 60): 373.5 J/(mol K)
Rotational constants (GHz): 5.900, 1.274, 1.188

## CC(=O)C[SiH2]Cc1ccc(C(F)(F)F)cc1, C11H13F3OSi

29
CC(=O)C[SiH2]Cc1ccc(C(F)(F)F)cc1 C11H13F3OSi
F -1.6693 -0.4419 -5.1626
H 0.1261 1.5451 0.9231
F -2.1615 1.3800 -4.1308
C 1.0645 -1.4667 0.5754
H 1.5844 1.2344 4.3983
H -1.5382 -0.6988 0.5324
Si 2.0161 0.0251 1.1959
H 2.8709 -0.3523 2.3438
O -0.8980 0.1358 2.8411
H 1.8004 -1.4302 -2.0405
C -1.3169 -0.3920 -2.8346
H -2.9094 -0.0793 -1.4313
H 0.4389 -1.8337 1.3904
C 0.0084 -0.7717 -3.0075
C -1.1095 -0.7257 -0.4606
H 1.3717 2.2798 1.9624
H 0.4398 -0.7952 -3.9973
H 2.8658 0.5661 0.1159
C 0.0407 0.9003 2.9508
C -2.1392 0.0426 -4.0081
H -0.0230 0.8747 5.0876
C 0.8142 1.3672 1.7510
C 0.7697 -1.1297 -1.9026
C 0.5100 1.3900 4.2952
H 0.3308 2.4635 4.3674
F -3.4139 -0.3511 -3.8998
H 1.7794 -2.2526 0.3243
C -1.8762 -0.3684 -1.5610
C 0.2234 -1.1155 -0.6181

Harmonic vibrations (cm^-1): 5, 27, 48, 50, 56, 87, 103, 140, 154, 176, 206, 246, 321, 334, 380, 406, 411, 416, 486, 512, 519, 563, 584, 594, 611, 642, 651, 673, 719, 745, 769, 778, 826, 838, 849, 861, 873, 909, 957, 973, 978, 1001, 1029, 1038, 1091, 1105, 1131, 1148, 1160, 1173, 1192, 1205, 1210, 1243, 1268, 1335, 1351, 1359, 1395, 1448, 1452, 1454, 1473, 1486, 1559, 1626, 1666, 1750, 2230, 2248, 3041, 3046, 3054, 3103, 3111, 3119, 3165, 3176, 3188, 3206, 3212
Zero-point energy: 135.4 kcal/mol
Entropy at 298.15 K (vibrations below 60 cm^-1 counted as 60): 549.9 J/(mol K)
Rotational constants (GHz): 1.016, 0.201, 0.185

## N#Cc1ccc(C(=O)CCC(=O)CO)cc1, C12H11NO3

27
N#Cc1ccc(C(=O)CCC(=O)CO)cc1 C12H11NO3
C -1.0770 0.5970 0.4710
O 1.7237 -1.9881 -1.6442
H -3.4298 2.4940 -1.0780
C -3.7202 1.4076 0.7496
H 2.7460 -3.6967 -1.1716
O 3.5358 -3.6196 -0.6204
H -1.3667 -0.4903 2.2859
H 0.7019 0.3688 -1.7236
H 4.5861 -1.8591 -0.4812
N -6.1852 2.1695 1.0061
C -5.0845 1.8282 0.8928
C 2.5803 0.0426 -0.7267
O 0.8041 -0.6281 1.1864
C -2.9749 1.8446 -0.3452
C 2.5485 -1.4513 -0.9350
C 1.1876 0.6392 -0.7848
C -1.6550 1.4380 -0.4796
C -3.1480 0.5647 1.7067
H -1.0844 1.7787 -1.3308
H 3.2009 0.4636 -1.5211
C 0.3406 0.1347 0.3629
H 1.2256 1.7295 -0.7427
H 3.4463 -2.1540 0.8337
H -3.7383 0.2342 2.5485
C 3.6022 -2.2764 -0.2438
C -1.8317 0.1631 1.5627
H 3.0663 0.2657 0.2222

Harmonic vibrations (cm^-1): 24, 30, 38, 73, 89, 104, 136, 177, 196, 224, 269, 311, 334, 392, 399, 404, 406, 463, 494, 530, 549, 567, 573, 651, 669, 709, 740, 797, 834, 851, 864, 880, 975, 985, 1005, 1012, 1027, 1038, 1050, 1112, 1128, 1159, 1196, 1203, 1219, 1235, 1261, 1281, 1315, 1319, 1336, 1388, 1407, 1436, 1452, 1460, 1465, 1492, 1543, 1610, 1657, 1743, 1772, 2282, 3010, 3043, 3049, 3055, 3097, 3112, 3204, 3206, 3218, 3220, 3730
Zero-point energy: 130.5 kcal/mol
Entropy at 298.15 K (vibrations below 60 cm^-1 counted as 60): 517.6 J/(mol K)
Rotational constants (GHz): 1.794, 0.193, 0.187

## CN(C)c1nnn(C(F)(F)F)n1, C4H6F3N5

18
CN(C)c1nnn(C(F)(F)F)n1 C4H6F3N5
H 1.1807 1.6870 1.1937
N 0.2106 -0.1422 1.4309
N -0.3836 -1.5738 -0.4016
F -0.7001 1.2101 -3.4456
H -0.5055 1.8310 1.7145
F 1.4157 0.8748 -3.4207
N 0.1478 -0.2606 -1.9419
N -0.3318 -1.4695 -1.6945
C -0.5938 -0.9446 2.3358
C 0.0679 -0.3814 0.1018
N 0.3901 0.4822 -0.8544
C 0.4113 1.2414 1.8167
H -1.6298 -0.5937 2.3796
H 0.7340 1.2650 2.8543
H -0.1581 -0.8811 3.3299
H -0.5879 -1.9788 2.0091
C 0.2403 0.2963 -3.2610
F 0.0922 -0.6621 -4.1467

Harmonic vibrations (cm^-1): 18, 65, 91, 131, 148, 179, 200, 263, 316, 335, 414, 423, 443, 537, 591, 611, 662, 671, 773, 794, 966, 996, 1077, 1092, 1134, 1166, 1181, 1236, 1248, 1256, 1265, 1303, 1333, 1432, 1447, 1453, 1471, 1496, 1505, 1511, 1520, 1644, 3008, 3009, 3109, 3110, 3158, 3169
Zero-point energy: 78.6 kcal/mol
Entropy at 298.15 K (vibrations below 60 cm^-1 counted as 60): 438.9 J/(mol K)
Rotational constants (GHz): 2.295, 0.540, 0.478